**Calculated isomers of C6H14BNO2 (isolated molecules, 298.15 K, machine-learned potential, ±0.8 kJ/mol)**

isomer: relative enthalpy (kJ/mol)
C[C@H]1CC[C@](C)(B(O)O)N1: 0
C[C@H]1CC[C@@](C)(B(O)O)N1: 0